**Calculated geometry (gas phase, Å, at the energy minimum)**

23
C7H11NO4
C 0.761 -0.466 -0.825
C 1.469 -0.993 1.391
O 3.831 -2.142 -0.607
H -1.725 0.997 2.189
H -1.042 1.134 -2.077
H -0.396 1.803 0.234
C -2.177 1.101 1.205
O 0.262 -0.405 1.479
C -1.777 1.142 -1.274
C -1.132 1.005 0.101
H -2.484 0.328 -1.449
H -2.687 2.062 1.159
O 3.548 0.005 -0.432
N 3.155 -1.150 -0.403
H 1.242 0.497 -0.993
H -2.928 0.318 1.087
H -2.329 2.078 -1.336
H 0.430 -0.882 -1.772
O 2.193 -1.188 2.316
C -0.378 -0.306 0.183
H -1.081 -1.142 0.111
H 1.532 -2.428 -0.213
C 1.715 -1.366 -0.073

Structure: CC(C)[C@H]1C[C@@H]([N+](=O)[O-])C(=O)O1

13
C5H4F3N
C -1.234 1.866 -0.882
F 2.106 -0.376 -0.554
N -1.084 3.003 -0.719
C 1.507 -0.800 0.561
C 0.170 -0.133 0.767
H 0.341 0.939 0.852
H -2.114 0.167 -1.850
H -0.979 -1.499 -0.533
F 1.383 -2.131 0.465
H -0.216 -0.497 1.720
F 2.328 -0.548 1.582
C -1.422 0.461 -1.075
C -0.787 -0.453 -0.334

Structure: N#C/C=C\CC(F)(F)F